Computed proton affinity by substituent (gas phase, 298.15 K, ±3 kJ/mol)

substituent: molecule; product; proton affinity (kJ/mol)
nitro: CN(Cc1ccc(N)cc1)C(=O)C[N+](=O)[O-]; CN(Cc1ccc(N)cc1)C(=[OH+])C[N+](=O)[O-]; 907
chloro: CN(Cc1ccc(N)cc1)C(=O)CCl; CN(Cc1ccc(N)cc1)C(=[OH+])CCl; 923
H: CC(=O)N(C)Cc1ccc(N)cc1; CC(=[OH+])N(C)Cc1ccc(N)cc1; 942
vinyl: C=CCC(=O)N(C)Cc1ccc(N)cc1; C=CCC(=[OH+])N(C)Cc1ccc(N)cc1; 942
ethyl: CCCC(=O)N(C)Cc1ccc(N)cc1; CCCC(=[OH+])N(C)Cc1ccc(N)cc1; 943